Calculated bond strengths (isolated molecules, 298.15 K, ±0.6 kcal/mol)

**C=CC=C(C(=O)CC(C)=O)c1ccccc1**

bond: radicals formed; bond dissociation enthalpy (kcal/mol)
- C-C: C=CC=C([C]=O)c1ccccc1 + [CH2]C(C)=O; 77.0
- C-C: [CH2]C(=O)C(=CC=C)c1ccccc1 + C[C]=O; 77.2
- C-C: C=CC=C(C(=O)C[C]=O)c1ccccc1 + [CH3]; 85.7
- C-C: C=CC=[C]c1ccccc1 + CC(=O)C[C]=O; 90.0
- C-H: C=CC=C(C(=O)[CH]C(C)=O)c1ccccc1 + [H]; 91.8
- C-H: C=[C]C=C(C(=O)CC(C)=O)c1ccccc1 + [H]; 95.7
- C-H: [CH2]C(=O)CC(=O)C(=CC=C)c1ccccc1 + [H]; 98.6
- C-H: C=C[C]=C(C(=O)CC(C)=O)c1ccccc1 + [H]; 110.3
- C-H: [CH]=CC=C(C(=O)CC(C)=O)c1ccccc1 + [H]; 112.0
- C-H: C=CC=C(C(=O)CC(C)=O)c1c[c]ccc1 + [H]; 112.7
- C-H: C=CC=C(C(=O)CC(C)=O)c1cc[c]cc1 + [H]; 112.9
- C-H: C=CC=C(C(=O)CC(C)=O)c1[c]cccc1 + [H]; 114.0
- C-C: C=CC=[C]C(=O)CC(C)=O + [c]1ccccc1; 115.9
- C-C: [CH]=C + [CH]=C(C(=O)CC(C)=O)c1ccccc1; 117.4

**C=CNC(=O)NC#CC**

- C-N: C=CN[C]=O + CC#C[NH]; 79.3
- C-N: C=C[NH] + CC#CN[C]=O; 86.5
- C-H: [CH2]C#CNC(=O)NC=C + [H]; 89.7
- N-H: C=CNC(=O)[N]C#CC + [H]; 89.8
- N-H: C=C[N]C(=O)NC#CC + [H]; 93.4
- C-N: [CH]=C + CC#CNC([NH])=O; 109.7
- C-H: C=[C]NC(=O)NC#CC + [H]; 111.6
- C-C: [C]#CNC(=O)NC=C + [CH3]; 112.4
- C-H: [CH]=CNC(=O)NC#CC + [H]; 112.9
- C-N: C=CNC([NH])=O + [C]#CC; 122.6

**Oc1cccc(OCBr)c1**

- C-O: [O]c1cccc(O)c1 + [CH2]Br; 65.6
- C-Br: [CH2]Oc1cccc(O)c1 + [Br]; 68.3
- O-H: [O]c1cccc(OCBr)c1 + [H]; 87.4
- C-H: Oc1cccc(O[CH]Br)c1 + [H]; 97.3
- C-O: Oc1c[c]ccc1 + [O]CBr; 100.2
- C-O: [OH] + BrCOc1c[c]ccc1; 111.6
- C-H: Oc1c[c]cc(OCBr)c1 + [H]; 112.9
- C-H: Oc1[c]c(OCBr)ccc1 + [H]; 113.8
- C-H: Oc1cc[c]c(OCBr)c1 + [H]; 113.9
- C-H: Oc1[c]ccc(OCBr)c1 + [H]; 114.4

**NC1CCC(O)CC1**

- C-N: [NH2] + OC1CC[CH]CC1; 86.8
- C-H: N[C]1CCC(O)CC1 + [H]; 91.3
- C-H: NC1CC[C](O)CC1 + [H]; 94.3
- C-O: NC1CC[CH]CC1 + [OH]; 96.0
- C-H: NC1[CH]CC(O)CC1 + [H]; 99.8
- C-H: NC1C[CH]C(O)CC1 + [H]; 99.9
- N-H: [NH]C1CCC(O)CC1 + [H]; 100.6
- O-H: NC1CCC([O])CC1 + [H]; 105.7

**COC(=O)COC(=O)c1cccc(CN)c1**

- C-N: [CH2]c1cccc(C(=O)OCC(=O)OC)c1 + [NH2]; 73.7
- C-H: COC(=O)COC(=O)c1cccc([CH]N)c1 + [H]; 80.2
- C-O: [CH2]C(=O)OC + NCc1cccc(C([O])=O)c1; 82.7
- C-O: [CH3] + NCc1cccc(C(=O)OCC([O])=O)c1; 89.4
- C-C: CO[C]=O + [CH2]OC(=O)c1cccc(CN)c1; 90.4
- C-H: COC(=O)[CH]OC(=O)c1cccc(CN)c1 + [H]; 92.1
- C-C: COC(=O)COC(=O)c1c[c]ccc1 + [CH2]N; 95.7
- C-H: [CH2]OC(=O)COC(=O)c1cccc(CN)c1 + [H]; 99.9
- N-H: COC(=O)COC(=O)c1cccc(C[NH])c1 + [H]; 100.0
- C-O: C[O] + NCc1cccc(C(=O)OC[C]=O)c1; 100.2
- C-O: COC(=O)C[O] + NCc1cccc([C]=O)c1; 101.8
- C-C: COC(=O)CO[C]=O + NCc1c[c]ccc1; 109.2
- C-H: COC(=O)COC(=O)c1c[c]cc(CN)c1 + [H]; 112.7
- C-H: COC(=O)COC(=O)c1cc[c]c(CN)c1 + [H]; 112.8
- C-H: COC(=O)COC(=O)c1[c]c(CN)ccc1 + [H]; 113.7
- C-H: COC(=O)COC(=O)c1[c]ccc(CN)c1 + [H]; 113.9

**CS(=O)(=O)C=CC1CC1CCO**

- C-S: [CH3] + O=[S](=O)C=CC1CC1CCO; 72.9
- C-S: C[S](=O)=O + [CH]=CC1CC1CCO; 84.9
- C-C: [CH2]C1CC1C=CS(C)(=O)=O + [CH2]O; 85.6
- C-O: [CH2]CC1CC1C=CS(C)(=O)=O + [OH]; 95.1
- C-H: CS(=O)(=O)C=CC1CC1C[CH]O + [H]; 95.8
- C-H: CS(=O)(=O)C=C[C]1CC1CCO + [H]; 96.6
- C-H: CS(=O)(=O)C=CC1CC1[CH]CO + [H]; 99.2
- C-C: CS(=O)(=O)C=CC1[CH]C1 + [CH2]CO; 100.0
- C-H: [CH2]S(=O)(=O)C=CC1CC1CCO + [H]; 104.7
- O-H: CS(=O)(=O)C=CC1CC1CC[O] + [H]; 106.0
- C-H: CS(=O)(=O)C=CC1C[C]1CCO + [H]; 106.2
- C-H: CS(=O)(=O)C=[C]C1CC1CCO + [H]; 109.2
- C-H: CS(=O)(=O)C=CC1[CH]C1CCO + [H]; 110.2
- C-H: CS(=O)(=O)[C]=CC1CC1CCO + [H]; 113.2
- C-C: [CH]=CS(C)(=O)=O + OCCC1[CH]C1; 114.2

**CC(=O)Oc1cc(Cl)c(C(N)=O)o1**

- C-O: C[C]=O + NC(=O)c1oc([O])cc1Cl; 55.7
- C-C: [CH3] + NC(=O)c1oc(O[C]=O)cc1Cl; 96.5
- C-H: [CH2]C(=O)Oc1cc(Cl)c(C(N)=O)o1 + [H]; 98.1
- C-N: CC(=O)Oc1cc(Cl)c([C]=O)o1 + [NH2]; 98.8
- C-Cl: CC(=O)Oc1c[c]c(C(N)=O)o1 + [Cl]; 100.2
- C-O: CC([O])=O + NC(=O)c1o[c]cc1Cl; 106.3
- C-C: CC(=O)Oc1cc(Cl)[c]o1 + N[C]=O; 111.1
- N-H: CC(=O)Oc1cc(Cl)c(C([NH])=O)o1 + [H]; 112.8
- C-H: CC(=O)Oc1[c]c(Cl)c(C(N)=O)o1 + [H]; 122.4

**CS(=O)(=O)CNC(=O)NC[N+](=O)[O-]**

- C-N: [CH2]NC(=O)NCS(C)(=O)=O + O=[N+][O-]; 57.4
- C-S: C[S](=O)=O + [CH2]NC(=O)NC[N+](=O)[O-]; 67.9
- C-S: [CH3] + O=C(NC[N+](=O)[O-])NC[S](=O)=O; 73.3
- C-H: CS(=O)(=O)CNC(=O)N[CH][N+](=O)[O-] + [H]; 89.9
- C-N: CS(=O)(=O)CNC([NH])=O + [CH2][N+](=O)[O-]; 94.8
- C-H: CS(=O)(=O)[CH]NC(=O)NC[N+](=O)[O-] + [H]; 94.8
- C-N: CS(=O)(=O)CN[C]=O + [NH]C[N+](=O)[O-]; 97.4
- C-N: [CH2]S(C)(=O)=O + [NH]C(=O)NC[N+](=O)[O-]; 97.7
- C-N: CS(=O)(=O)C[NH] + O=[C]NC[N+](=O)[O-]; 100.3
- C-H: [CH2]S(=O)(=O)CNC(=O)NC[N+](=O)[O-] + [H]; 105.1
- N-H: CS(=O)(=O)C[N]C(=O)NC[N+](=O)[O-] + [H]; 107.3
- N-H: CS(=O)(=O)CNC(=O)[N]C[N+](=O)[O-] + [H]; 108.7